Relaxed molecules: calculated positions (Å); atoms in no particular order

atom x y z
H1 -1.26 0.79 -1.76
C2 1.97 -1.34 -2.14
H3 -2.02 -2.36 0.08
H4 1.83 -1.96 -3.04
C5 -1.14 0.85 0.37
C6 0.20 2.11 1.94
H7 -3.20 0.59 0.93
H8 0.95 1.27 0.12
H9 3.03 0.24 -3.13
H10 1.15 2.54 2.24
C11 -1.01 -2.32 0.49
H12 4.06 -1.11 -2.59
Cl13 -0.76 3.14 4.24
C14 -2.14 1.72 2.40
C15 -1.27 0.09 -0.93
H16 2.12 -2.02 -1.29
N17 0.81 -0.48 -1.98
H18 -2.21 -0.45 -0.96
H19 -2.99 1.86 3.04
O20 -0.05 -2.02 -0.52
H21 -0.96 -1.60 1.30
C22 -0.91 2.26 2.76
C23 0.08 1.40 0.75
C24 -2.24 1.02 1.21
Cl25 3.61 0.41 -0.86
C26 3.20 -0.50 -2.35
C27 -0.11 -0.84 -1.18
H28 -0.74 -3.30 0.86

Bonds of each atom but hydrogen, with their lengths:
C2: H4 1.10, H16 1.10, N17 1.45, C26 1.50
C5: C15 1.51, C23 1.39, C24 1.39
C6: H10 1.09, C22 1.39, C23 1.39
C11: H3 1.09, O20 1.43, H21 1.08, H28 1.08
Cl13: C22 1.73
C14: H19 1.07, C22 1.39, C24 1.38
C15: H1 1.09, C5 1.51, H18 1.08, C27 1.51
N17: C2 1.45, C27 1.27
O20: C11 1.43, C27 1.35
C22: C6 1.39, Cl13 1.73, C14 1.39
C23: C5 1.39, C6 1.39, H8 1.08
C24: C5 1.39, H7 1.09, C14 1.38
Cl25: C26 1.79
C26: C2 1.50, H9 1.09, H12 1.08, Cl25 1.79
C27: C15 1.51, N17 1.27, O20 1.35

Double bond: N17=C27
Aromatic bonds: C5:C23, C5:C24, C6:C22, C6:C23, C14:C22, C14:C24

SMILES: CO/C(Cc1ccc(Cl)cc1)=N\CCCl

Atoms in the order of the SMILES: C11, O20, C27, C15, C5, C24, C14, C22, Cl13, C6, C23, N17, C2, C26, Cl25


atom x y z
C1 1.16 0.20 0.04
H2 -0.43 -1.35 -2.53
C3 -0.31 -0.68 -1.67
H4 -2.69 -0.54 -0.22
H5 2.10 -0.07 0.53
C6 1.14 -0.27 -1.43
H7 0.37 1.74 2.30
H8 -2.60 -2.14 -0.99
S9 1.13 2.02 0.05
H10 -0.92 0.21 -1.83
C11 1.21 2.25 1.83
C12 -2.19 -1.51 -0.21
O13 -0.24 2.43 -0.37
H14 2.16 1.88 2.20
H15 0.14 -0.90 1.64
C16 -0.70 -1.34 -0.34
Cl17 -2.62 -2.29 1.35
H18 1.80 -1.13 -1.54
C19 -0.09 -0.40 0.70
H20 1.13 3.32 2.00
H21 -0.81 0.40 0.90
H22 1.49 0.50 -2.12
H23 -0.22 -2.32 -0.28

Bonds of each atom but hydrogen, with their lengths:
C1: H5 1.09, C6 1.54, S9 1.82, C19 1.54
C3: H2 1.10, C6 1.53, H10 1.09, C16 1.54
C6: C1 1.54, C3 1.53, H18 1.09, H22 1.09
S9: C1 1.82, C11 1.80, O13 1.49
C11: H7 1.09, S9 1.80, H14 1.08, H20 1.09
C12: H4 1.09, H8 1.08, C16 1.51, Cl17 1.80
O13: S9 1.49
C16: C3 1.54, C12 1.51, C19 1.53, H23 1.09
Cl17: C12 1.80
C19: C1 1.54, H15 1.09, C16 1.53, H21 1.09

Double bond: S9=O13

SMILES: C[S@](=O)[C@@H]1CC[C@H](CCl)C1

Atoms in the order of the SMILES: C11, S9, O13, C1, C6, C3, C16, C12, Cl17, C19